Conformers (calculated, gas phase, atoms numbered as in the SMILES, hydrogens last, from a machine-learned potential, ±0.1 kcal/mol)

CC(C)(C)/C=C\C=C\[C@@H]1CO1

conformer: shape, relative energy (kcal/mol)
- 1: C1-C2-C5-C6 -62°; C5-C6-C7-C8 -179°; C7-C8-C9-C10 -152°, 0.00
- 2: C1-C2-C5-C6 0°; C5-C6-C7-C8 -179°; C7-C8-C9-C10 -152°, 0.33
- 3: C1-C2-C5-C6 -62°; C5-C6-C7-C8 180°; C7-C8-C9-C10 69°, 0.39
- 4: C1-C2-C5-C6 121°; C5-C6-C7-C8 -180°; C7-C8-C9-C10 68°, 0.85

CC(C)(C)/C=C/C=C\C=O

- 1: C1-C2-C5-C6 122°; C5-C6-C7-C8 -180°; C7-C8-C9-O10 180°, 0.00
- 2: C1-C2-C5-C6 0°; C5-C6-C7-C8 44°; C7-C8-C9-O10 -171°, 2.94
- 3: C1-C2-C5-C6 2°; C5-C6-C7-C8 33°; C7-C8-C9-O10 -24°, 5.82

CC(C)(C)/C=C\C=C/C=O

- 1: C1-C2-C5-C6 -180°; C5-C6-C7-C8 -179°; C7-C8-C9-O10 -180°, 0.00
- 2: C1-C2-C5-C6 0°; C5-C6-C7-C8 180°; C7-C8-C9-O10 -179°, 0.35
- 3: C1-C2-C5-C6 180°; C5-C6-C7-C8 180°; C7-C8-C9-O10 0°, 0.87
- 4: C1-C2-C5-C6 -1°; C5-C6-C7-C8 -180°; C7-C8-C9-O10 0°, 1.17

CC(C)(C)/C=C\C=C\C=O

- 1: C1-C2-C5-C6 -180°; C5-C6-C7-C8 180°; C7-C8-C9-O10 180°, 0.00
- 2: C1-C2-C5-C6 0°; C5-C6-C7-C8 180°; C7-C8-C9-O10 180°, 0.13
- 3: C1-C2-C5-C6 180°; C5-C6-C7-C8 -180°; C7-C8-C9-O10 0°, 1.58
- 4: C1-C2-C5-C6 122°; C5-C6-C7-C8 180°; C7-C8-C9-O10 0°, 1.83
- 5: C1-C2-C5-C6 21°; C5-C6-C7-C8 53°; C7-C8-C9-O10 179°, 4.59

CC(C)(C)/C=C/C=C/Cc1ccccc1

- 1: C1-C2-C5-C6 0°; C5-C6-C7-C8 -180°; C7-C8-C9-C10 0°; C8-C9-C10-C11 89°, 0.00
- 2: C1-C2-C5-C6 0°; C5-C6-C7-C8 180°; C7-C8-C9-C10 118°; C8-C9-C10-C11 120°, 0.07
- 3: C1-C2-C5-C6 -1°; C5-C6-C7-C8 179°; C7-C8-C9-C10 -121°; C8-C9-C10-C11 43°, 0.11
- 4: C1-C2-C5-C6 2°; C5-C6-C7-C8 -179°; C7-C8-C9-C10 -116°; C8-C9-C10-C11 68°, 0.15